**Acidities, computed (isolated molecules, 298.15 K, machine-learned potential, ±0.02 eV)**

**Clc1c[nH]c2cc(C3CC3)ccc12**

ion formed	atom	deprotonation enthalpy (eV)
Clc1c[n-]c2cc(C3CC3)ccc12	N	14.847

**NC(=O)CNC(=O)NCC=O**

ion formed	atom	deprotonation enthalpy (eV)
NC(=O)CNC(=O)N[CH-]C=O	C	14.479
NC(=O)C[N-]C(=O)NCC=O	N	14.862
NC(=O)CNC(=O)[N-]CC=O	N	14.978
[NH-]C(=O)CNC(=O)NCC=O	N	15.160
NC(=O)[CH-]NC(=O)NCC=O	C	15.468

**CC(=O)C=C(C)O**

ion formed	atom	deprotonation enthalpy (eV)
CC(=O)C=C(C)[O-]	O	14.966

**NC(O)(C[SiH3])C1CC1**

ion formed	atom	deprotonation enthalpy (eV)
NC([O-])(C[SiH3])C1CC1	O	15.647

**CC(C)c1c[nH]c2cc(C3CC3)ccc12**

ion formed	atom	deprotonation enthalpy (eV)
CC(C)c1c[n-]c2cc(C3CC3)ccc12	N	15.155

**COc1ccc(CC(N)(O)C(C)=O)cc1**

ion formed	atom	deprotonation enthalpy (eV)
[CH2-]C(=O)C(N)(O)Cc1ccc(OC)cc1	C	15.365
COc1ccc(CC(N)([O-])C(C)=O)cc1	O	15.513
COc1ccc(CC([NH-])(O)C(C)=O)cc1	N	16.179